Conformers (calculated, gas phase, atoms numbered as in the SMILES, hydrogens last, from a machine-learned potential, ±0.004 eV)

CC(=O)CN(C)C(=O)CF:

| conformer | shape | ΔE (eV) |
| --- | --- | --- |
| 1 | C1-C2-C4-N5 -166°; C2-C4-N5-C6 -84°; C4-N5-C7-O8 4°; N5-C7-C9-F10 -46° | 0.000 |
| 2 | C1-C2-C4-N5 34°; C2-C4-N5-C6 79°; C4-N5-C7-O8 7°; N5-C7-C9-F10 44° | 0.045 |
| 3 | C1-C2-C4-N5 167°; C2-C4-N5-C6 -80°; C4-N5-C7-O8 -161°; N5-C7-C9-F10 45° | 0.045 |
| 4 | C1-C2-C4-N5 37°; C2-C4-N5-C6 77°; C4-N5-C7-O8 -6°; N5-C7-C9-F10 -54° | 0.050 |
| 5 | C1-C2-C4-N5 28°; C2-C4-N5-C6 76°; C4-N5-C7-O8 -166°; N5-C7-C9-F10 42° | 0.068 |

CC(=O)CN(C)C(=O)CN:

| conformer | shape | ΔE (eV) |
| --- | --- | --- |
| 1 | C1-C2-C4-N5 166°; C2-C4-N5-C6 84°; C4-N5-C7-O8 -11°; N5-C7-C9-N10 178°; C7-C9-N10-H21 59° | 0.000 |
| 2 | C1-C2-C4-N5 -167°; C2-C4-N5-C6 -83°; C4-N5-C7-O8 10°; N5-C7-C9-N10 -169°; C7-C9-N10-H21 -17°; hydrogen bond N10-H···O8 2.12 Å | 0.034 |
| 3 | C1-C2-C4-N5 36°; C2-C4-N5-C6 77°; C4-N5-C7-O8 -1°; N5-C7-C9-N10 177°; C7-C9-N10-H21 55° | 0.051 |
| 4 | C1-C2-C4-N5 171°; C2-C4-N5-C6 -79°; C4-N5-C7-O8 -168°; N5-C7-C9-N10 179°; C7-C9-N10-H21 -51° | 0.064 |
| 5 | C1-C2-C4-N5 -178°; C2-C4-N5-C6 81°; C4-N5-C7-O8 169°; N5-C7-C9-N10 -179°; C7-C9-N10-H21 54° | 0.068 |